Vibrations of C(=C/N1CCC[C@@H]2SCC[C@@H]2C1)/[C@@H]1SCC[C@H]2CC[C@H]21, C17H27NS2 (computed, isolated molecules, harmonic)

Harmonic vibrations (cm^-1): 20, 25, 44, 59, 77, 86, 102, 136, 172, 189, 209, 234, 254, 258, 281, 301, 312, 325, 351, 363, 386, 420, 439, 481, 498, 527, 540, 558, 631, 670, 675, 707, 711, 727, 756, 784, 791, 813, 826, 839, 850, 860, 884, 905, 915, 932, 946, 956, 957, 969, 981, 1000, 1004, 1009, 1016, 1048, 1061, 1075, 1082, 1096, 1100, 1103, 1127, 1144, 1147, 1168, 1180, 1191, 1212, 1218, 1227, 1232, 1236, 1242, 1252, 1259, 1273, 1278, 1283, 1286, 1293, 1297, 1300, 1311, 1322, 1333, 1340, 1361, 1366, 1379, 1384, 1387, 1398, 1401, 1407, 1428, 1459, 1477, 1481, 1489, 1491, 1492, 1500, 1503, 1504, 1505, 1529, 1685, 2957, 3000, 3014, 3025, 3032, 3040, 3045, 3047, 3048, 3050, 3053, 3055, 3057, 3062, 3063, 3067, 3077, 3077, 3087, 3098, 3103, 3105, 3109, 3117, 3123, 3124, 3176
Zero-point energy: 261.5 kcal/mol
Entropy at 298.15 K (vibrations below 60 cm^-1 counted as 60): 591.7 J/(mol K)
Rotational constants (GHz): 0.431, 0.203, 0.177